Enthalpies of isomers (calculated, gas phase, 298.15 K):

**C8H17BrSi (±0.5 kcal/mol)**

isomer	enthalpy above the lowest of these (kcal/mol)
C[Si](C)(C)[C@H]1CC[C@H](Br)C1	0.0
C=C(C)[C@H](Br)C[Si](C)(C)C	10.3
C=CC[C@H](Br)C[Si](C)(C)C	14.2
C=CCC[C@H](Br)[Si](C)(C)C	14.2
C[Si](C)(C)[C@H](Br)CC1CC1	20.7

**C7H12O3S (±0.2 kcal/mol)**

isomer	enthalpy above the lowest of these (kcal/mol)
C[C@H]1CC[C@@H](S(C)(=O)=O)C1=O	0.0
C[C@H]1CC[C@H](S(C)(=O)=O)C1=O	0.2

**C11H18F3NO3 (±0.8 kcal/mol)**

isomer	enthalpy above the lowest of these (kcal/mol)
C[C@]1(OC(F)(F)F)C[C@H]2[C@H](CCO[C@H]2CCO)N1	0.0
COC(=O)[C@]1(N(C)C)CCCC[C@H]1OC(F)(F)F	1.0
CN[C@]12C[C@@H](CO)C[C@H](OC(F)(F)F)[C@H]1CCO2	1.7